Computed bonds broken and formed (isolated molecules, 298.15 K, bond dissociation enthalpies in kcal/mol, from a machine-learned potential, ±0.5 kcal/mol)

CP(C)CC(O)CO + water (O) → OCO + CP(C)CCO: ΔH 10.7 kcal/mol
  broken: C-C in CP(C)CC(O)CO 84.4, O-H in water (O) 118.6
  formed: C-O in OCO 98.7, C-H in CP(C)CCO 93.6